Computed conformers (isolated molecules, atoms numbered as in the SMILES, hydrogens last, ±0.1 kcal/mol):

NC(=O)[C@]1(N)[C@H](NC(=O)N[C@]23CCCC[C@@H]2CCN3)CC[C@@H]2C[C@H]21:

conformer: shape | energy above the lowest (kcal/mol)
- 1: H25-N1-C2-O3 178°; N1-C2-C4-N5 -11°; C2-C4-N5-H27 152°; C4-C6-N7-C8 68°; C6-N7-C8-O9 13°; hydrogen bond N5-H···O9 2.07 Å; hydrogen bond N19-H···O3 2.17 Å | 0.00
- 2: H25-N1-C2-O3 4°; N1-C2-C4-N5 -18°; C2-C4-N5-H27 -83°; C4-C6-N7-C8 142°; C6-N7-C8-O9 -16°; hydrogen bond N7-H···O3 2.19 Å; hydrogen bond N19-H···O9 2.22 Å | 1.15
- 3: H25-N1-C2-O3 179°; N1-C2-C4-N5 -17°; C2-C4-N5-H27 160°; C4-C6-N7-C8 151°; C6-N7-C8-O9 168°; hydrogen bond N7-H···O3 2.21 Å; hydrogen bond N19-H···O9 2.20 Å | 4.63
- 4: H25-N1-C2-O3 -167°; N1-C2-C4-N5 5°; C2-C4-N5-H27 -70°; C4-C6-N7-C8 67°; C6-N7-C8-O9 10°; hydrogen bond N5-H···O9 2.10 Å; hydrogen bond N19-H···O9 2.27 Å | 5.86
- 5: H25-N1-C2-O3 12°; N1-C2-C4-N5 22°; C2-C4-N5-H27 -159°; C4-C6-N7-C8 151°; C6-N7-C8-O9 3° | 8.69

NC(=O)[C@]1(N)[C@H](NC(=O)N[C@]23CCCC[C@@H]2CCN3)CC[C@@H]2C[C@@H]21:

- 1: H25-N1-C2-O3 0°; N1-C2-C4-N5 -21°; C2-C4-N5-H27 -89°; C4-C6-N7-C8 76°; C6-N7-C8-O9 12°; hydrogen bond N5-H···O9 2.05 Å; hydrogen bond N7-H···O3 2.20 Å; hydrogen bond N19-H···O9 2.26 Å | 0.00
- 2: H25-N1-C2-O3 -173°; N1-C2-C4-N5 -30°; C2-C4-N5-H27 -79°; C4-C6-N7-C8 148°; C6-N7-C8-O9 -18°; hydrogen bond N7-H···O3 2.20 Å; hydrogen bond N19-H···O9 2.23 Å | 1.03
- 3: H25-N1-C2-O3 -157°; N1-C2-C4-N5 1°; C2-C4-N5-H27 64°; C4-C6-N7-C8 100°; C6-N7-C8-O9 155°; hydrogen bond N10-H···N5 2.08 Å; hydrogen bond N19-H···O9 2.22 Å | 5.20
- 4: H25-N1-C2-O3 -172°; N1-C2-C4-N5 -31°; C2-C4-N5-H27 -78°; C4-C6-N7-C8 146°; C6-N7-C8-O9 -19°; hydrogen bond N7-H···O3 2.20 Å; hydrogen bond N19-H···O9 2.25 Å | 6.53

NC(=O)C1(N)CCCC1:

- 1: H10-N1-C2-O3 -6°; N1-C2-C4-N5 9°; C2-C4-N5-H12 -154° | 0.00
- 2: H10-N1-C2-O3 -5°; N1-C2-C4-N5 12°; C2-C4-N5-H12 -160° | 0.19
- 3: H10-N1-C2-O3 -2°; N1-C2-C4-N5 -29°; C2-C4-N5-H12 -74° | 0.52

NC(=O)[C@]1(N)CCC[C@H]2CCSC[C@@]21CCc1csnn1:

- 1: H22-N1-C2-O3 170°; N1-C2-C4-N5 -11°; C2-C4-N5-H24 -63°; C13-C14-C15-C16 -33°; C14-C15-C16-C17 -152°; C2 on C4 axial; N5 on C4 equatorial; C10 on C9 equatorial; C13 on C14 equatorial; C15 on C14 axial; C8 on C9 equatorial; C15 on C14 axial; C4 on C14 equatorial | 0.00
- 2: H22-N1-C2-O3 -170°; N1-C2-C4-N5 10°; C2-C4-N5-H24 -163°; C13-C14-C15-C16 172°; C14-C15-C16-C17 163°; C2 on C4 axial; N5 on C4 equatorial; C10 on C9 equatorial; C13 on C14 equatorial; C15 on C14 axial; C8 on C9 equatorial; C15 on C14 axial; C4 on C14 equatorial | 4.24
- 3: H22-N1-C2-O3 8°; N1-C2-C4-N5 -11°; C2-C4-N5-H24 -67°; C13-C14-C15-C16 86°; C14-C15-C16-C17 -176°; C2 on C4 axial; N5 on C4 equatorial; C10 on C9 equatorial; C13 on C14 equatorial; C15 on C14 axial; C8 on C9 equatorial; C15 on C14 axial; C4 on C14 equatorial | 4.54
- 4: H22-N1-C2-O3 -170°; N1-C2-C4-N5 13°; C2-C4-N5-H24 75°; C13-C14-C15-C16 -36°; C14-C15-C16-C17 94°; C2 on C4 axial; N5 on C4 equatorial; C10 on C9 equatorial; C13 on C14 equatorial; C15 on C14 axial; C8 on C9 equatorial; C15 on C14 axial; C4 on C14 equatorial | 4.98

NC(=O)[C@]1(N)CCC[C@@H]2CCSC[C@]21CCc1csnn1:

- 1: H22-N1-C2-O3 -162°; N1-C2-C4-N5 148°; C2-C4-N5-H24 30°; C13-C14-C15-C16 -164°; C14-C15-C16-C17 -154°; C2 on C4 equatorial; N5 on C4 axial; C10 on C9 equatorial; C13 on C14 equatorial; C15 on C14 axial; C8 on C9 equatorial; C15 on C14 axial; C4 on C14 equatorial; hydrogen bond N5-H···O3 2.15 Å | 0.00
- 2: H22-N1-C2-O3 -4°; N1-C2-C4-N5 -25°; C2-C4-N5-H24 -79°; C13-C14-C15-C16 26°; C14-C15-C16-C17 167° | 1.45
- 3: H22-N1-C2-O3 -177°; N1-C2-C4-N5 -33°; C2-C4-N5-H24 -62°; C13-C14-C15-C16 -20°; C14-C15-C16-C17 66°; C2 on C4 equatorial; N5 on C4 axial; C10 on C9 equatorial; C13 on C14 equatorial; C15 on C14 axial; C8 on C9 equatorial; C15 on C14 axial; C4 on C14 equatorial | 2.83
- 4: H22-N1-C2-O3 5°; N1-C2-C4-N5 141°; C2-C4-N5-H24 34°; C13-C14-C15-C16 -170°; C14-C15-C16-C17 95°; C2 on C4 equatorial; N5 on C4 axial; C10 on C9 equatorial; C13 on C14 equatorial; C15 on C14 axial; C8 on C9 equatorial; C15 on C14 axial; C4 on C14 equatorial | 3.87
- 5: H22-N1-C2-O3 0°; N1-C2-C4-N5 145°; C2-C4-N5-H24 35°; C13-C14-C15-C16 36°; C14-C15-C16-C17 167° | 4.02

NC(=O)[C@]1(N)CCCCO1:

- 1: H11-N1-C2-O3 -4°; N1-C2-C4-N5 -133°; C2-C4-N5-H13 -55°; C2 on C4 equatorial; N5 on C4 axial | 0.00
- 2: H11-N1-C2-O3 2°; N1-C2-C4-N5 27°; C2-C4-N5-H13 -173°; C2 on C4 axial; N5 on C4 equatorial | 1.81
- 3: H11-N1-C2-O3 10°; N1-C2-C4-N5 -85°; C2-C4-N5-H13 -171°; C2 on C4 equatorial; N5 on C4 axial | 2.86
- 4: H11-N1-C2-O3 -12°; N1-C2-C4-N5 -83°; C2-C4-N5-H13 -61°; C2 on C4 axial; N5 on C4 equatorial | 3.03